Geometry (computed, isolated molecules, Å, at the energy minimum)

21
C8H8N2O3
O 3.152 0.307 0.969
C 2.816 2.581 2.228
H 0.100 -2.610 -1.518
O -2.314 -2.647 -2.121
C 1.121 -1.084 -0.367
N -1.340 0.148 -0.243
C -1.179 -1.007 -0.885
H 3.230 1.931 2.993
C 0.043 -1.676 -0.980
H -4.475 -1.373 -1.928
H 2.115 -1.505 -0.372
C -3.691 -0.829 -1.412
H 3.593 2.829 1.510
N -0.300 0.723 0.353
C -2.407 -1.591 -1.532
C 2.046 0.791 0.975
O 1.722 1.932 1.566
C 0.888 0.126 0.291
H -3.944 -0.690 -0.362
H 2.394 3.477 2.666
H -3.572 0.168 -1.832
SMILES: COC(=O)c1ccc(C(C)=O)nn1

32
C13H14N2O3
O -0.196 -4.411 0.783
C 0.189 0.341 1.479
C 0.473 1.687 0.864
H 1.616 0.851 -0.744
C -0.216 -3.542 -1.463
C -0.075 -1.446 -0.131
C -0.991 -2.352 -0.936
H -0.156 5.002 1.288
C -0.020 2.858 1.434
H -2.224 0.880 0.648
C 1.482 2.988 -0.904
C 0.227 4.093 0.847
H 2.069 3.050 -1.809
O 1.141 -1.585 -0.179
H -1.410 -1.783 -1.769
C -2.075 -0.199 0.668
O 1.199 -5.286 -0.733
C 1.228 1.762 -0.310
H -2.581 -0.619 -0.194
H -0.844 -4.150 -2.117
H -1.820 -2.691 -0.317
H -2.533 -0.599 1.576
C 1.235 5.428 -0.940
H 1.421 -5.820 0.040
H 0.654 -3.231 -2.035
C 0.978 4.157 -0.326
H -0.600 2.807 2.346
N -0.656 -0.482 0.628
H 1.116 -0.205 1.638
H -0.315 0.468 2.439
C 0.244 -4.426 -0.337
N 1.439 6.455 -1.435
SMILES: CN(Cc1ccc(C#N)cc1)C(=O)CCC(=O)O

24
C10H11NO2
N 0.557 3.278 0.021
H 1.090 -1.068 -0.784
O 2.151 0.489 -1.637
C 0.026 0.781 -0.657
H -1.697 0.109 3.626
H 3.949 -0.083 -0.786
H -1.938 -0.994 -1.186
C -1.884 -0.768 -0.132
H 3.947 0.247 -2.532
H 1.805 0.093 0.368
C 0.316 2.189 -0.285
C 3.385 -0.195 -1.715
H 0.238 0.871 -2.557
O -0.506 0.731 -1.959
H -3.458 -2.113 0.418
H 3.229 -1.259 -1.913
C -1.748 -0.143 2.577
C -2.669 -1.082 2.127
C -0.897 0.485 1.675
H -3.335 -1.566 2.827
C -2.737 -1.390 0.773
C 1.332 -0.013 -0.613
C -0.961 0.171 0.319
H -0.196 1.231 2.026
SMILES: COC[C@](O)(C#N)c1ccccc1